Calculated isomers (isolated molecules, 298.15 K, from a machine-learned potential, ±0.3 kcal/mol):

**C8H9NS**

{"isomer": "NC=C=CCc1cccs1", "delta_h_relative_to_the_lowest_isomer_listed_kcal_per_mol": 33.0}
{"isomer": "N#CC/C=C/C=C/C=C/S", "delta_h_relative_to_the_lowest_isomer_listed_kcal_per_mol": 26.1}
{"isomer": "C/N=C/C=C/c1cccs1", "delta_h_relative_to_the_lowest_isomer_listed_kcal_per_mol": 13.6}
{"isomer": "N/C=C\\C=C\\c1cccs1", "delta_h_relative_to_the_lowest_isomer_listed_kcal_per_mol": 10.0}
{"isomer": "CCC(=S)c1ccncc1", "delta_h_relative_to_the_lowest_isomer_listed_kcal_per_mol": 2.3}
{"isomer": "C/C(S)=C/c1ccncc1", "delta_h_relative_to_the_lowest_isomer_listed_kcal_per_mol": 0.9}
{"isomer": "NCC(=S)c1ccccc1", "delta_h_relative_to_the_lowest_isomer_listed_kcal_per_mol": 0.0}
{"isomer": "Nc1ccc(CC=S)cc1", "delta_h_relative_to_the_lowest_isomer_listed_kcal_per_mol": 0.0}

**C5H9N5O**

{"isomer": "Cn1nnc(/C=N/O)c1CN", "delta_h_relative_to_the_lowest_isomer_listed_kcal_per_mol": 78.3}
{"isomer": "C[C@H](N/C=N\\O)c1c[nH]nn1", "delta_h_relative_to_the_lowest_isomer_listed_kcal_per_mol": 74.9}
{"isomer": "OCCNNc1cncnn1", "delta_h_relative_to_the_lowest_isomer_listed_kcal_per_mol": 73.0}
{"isomer": "CCOc1nncnc1NN", "delta_h_relative_to_the_lowest_isomer_listed_kcal_per_mol": 61.5}
{"isomer": "CNCC(=O)Nc1cn[nH]n1", "delta_h_relative_to_the_lowest_isomer_listed_kcal_per_mol": 34.6}
{"isomer": "CC(=O)Nc1n[nH]c(CN)n1", "delta_h_relative_to_the_lowest_isomer_listed_kcal_per_mol": 9.8}
{"isomer": "CCNC(=O)n1ncnc1N", "delta_h_relative_to_the_lowest_isomer_listed_kcal_per_mol": 0.2}
{"isomer": "CC(=O)Nc1nc(N)c(N)[nH]1", "delta_h_relative_to_the_lowest_isomer_listed_kcal_per_mol": 0.0}

**C17H30N2S2**

{"isomer": "C1CC[C@]23SCS[C@H]2CNC[C@@]3(CCC[C@H]2CCNC2)C1", "delta_h_relative_to_the_lowest_isomer_listed_kcal_per_mol": 2.4}
{"isomer": "C1CC[C@]23SCS[C@H]2CNC[C@@]3(CCC[C@@H]2CCNC2)C1", "delta_h_relative_to_the_lowest_isomer_listed_kcal_per_mol": 1.9}
{"isomer": "C1CC[C@]23SCS[C@H]2CNC[C@]3(CCC[C@@H]2CCNC2)C1", "delta_h_relative_to_the_lowest_isomer_listed_kcal_per_mol": 0.0}

**C15H21N5O2S**

{"isomer": "CC[C@H]1CC[C@@H](NC(=O)Nc2cscn2)[C@H]1[C@@H](O)c1ccn[nH]1", "delta_h_relative_to_the_lowest_isomer_listed_kcal_per_mol": 3.8}
{"isomer": "CC[C@H]1CC[C@@H](NC(=O)Nc2cscn2)[C@H]1[C@H](O)c1ccn[nH]1", "delta_h_relative_to_the_lowest_isomer_listed_kcal_per_mol": 3.6}
{"isomer": "CC[C@H]1CC[C@H](NC(=O)Nc2cscn2)[C@@H]1[C@@H](O)c1ccn[nH]1", "delta_h_relative_to_the_lowest_isomer_listed_kcal_per_mol": 1.2}
{"isomer": "CC[C@H]1CC[C@H](NC(=O)Nc2cscn2)[C@@H]1[C@H](O)c1ccn[nH]1", "delta_h_relative_to_the_lowest_isomer_listed_kcal_per_mol": 0.0}

**C15H21N2O3PS**

{"isomer": "COC(=O)c1ccc([P@](C)CNC(=O)N[C@H]2CCCS2)cc1", "delta_h_relative_to_the_lowest_isomer_listed_kcal_per_mol": 1.4}
{"isomer": "COC(=O)c1ccc([P@](C)CNC(=O)N[C@@H]2CCCS2)cc1", "delta_h_relative_to_the_lowest_isomer_listed_kcal_per_mol": 0.0}

**C14H12F3N3O**

{"isomer": "O=CN[C@H]1Cc2ccc3nccnc3c2[C@@H](C(F)(F)F)C1", "delta_h_relative_to_the_lowest_isomer_listed_kcal_per_mol": 0.6}
{"isomer": "O=CN[C@H]1Cc2ccc3nccnc3c2[C@H](C(F)(F)F)C1", "delta_h_relative_to_the_lowest_isomer_listed_kcal_per_mol": 0.0}

**C11H15NO5**

{"isomer": "CCO[C@@H]1[C@H](C(=O)OC)CC[C@H]1C#C[N+](=O)[O-]", "delta_h_relative_to_the_lowest_isomer_listed_kcal_per_mol": 1.1}
{"isomer": "CCO[C@H]1[C@H](C(=O)OC)CC[C@H]1C#C[N+](=O)[O-]", "delta_h_relative_to_the_lowest_isomer_listed_kcal_per_mol": 0.8}
{"isomer": "CCO[C@H]1[C@@H](C#C[N+](=O)[O-])CC[C@H]1C(=O)OC", "delta_h_relative_to_the_lowest_isomer_listed_kcal_per_mol": 0.5}
{"isomer": "CCO[C@H]1[C@H](C#C[N+](=O)[O-])CC[C@@H]1C(=O)OC", "delta_h_relative_to_the_lowest_isomer_listed_kcal_per_mol": 0.0}

**C10H17N3O6**

{"isomer": "O=[N+]([O-])[C@H]1[C@@H]([C@H](O)[C@H]2CCOCN2)CC[C@H]1[N+](=O)[O-]", "delta_h_relative_to_the_lowest_isomer_listed_kcal_per_mol": 7.3}
{"isomer": "O=[N+]([O-])[C@H]1[C@H]([C@H](O)[C@H]2CCOCN2)CC[C@@H]1[N+](=O)[O-]", "delta_h_relative_to_the_lowest_isomer_listed_kcal_per_mol": 4.1}
{"isomer": "O=[N+]([O-])[C@H]1[C@H]([C@@H](O)[C@@H]2CCOCN2)CC[C@@H]1[N+](=O)[O-]", "delta_h_relative_to_the_lowest_isomer_listed_kcal_per_mol": 1.8}
{"isomer": "O=[N+]([O-])[C@H]1[C@H]([C@@H](O)[C@H]2CCOCN2)CC[C@H]1[N+](=O)[O-]", "delta_h_relative_to_the_lowest_isomer_listed_kcal_per_mol": 0.0}